# Interaction energies, computed (gas phase, molecules kept rigid in the shapes that they have in contact, zero with the same shapes far apart, machine-learned potential, ±0.4 kJ/mol)

## CN(C)CCCl and CC(N)=O, N···C

distance (Å): interaction energy (kJ/mol)
- 2.68: -19.1
- 2.88: -30.7
- 3.08: -33.4
- 3.28: -31.8
- 3.48: -28.5
- 3.78: -22.8
- 4.08: -17.8
- 4.58: -11.7
- 5.08: -7.9
- 6.08: -3.9
- 7.08: -2.4
- 9.08: -1.0

## NC(N)=[NH2+] and COC=O, H···O

- 1.53: -63.3
- 1.73: -82.9
- 1.93: -87.4
- 2.13: -84.7
- 2.33: -79.0
- 2.63: -68.6
- 2.93: -58.4
- 3.43: -44.5
- 3.93: -34.3
- 4.93: -21.8
- 5.93: -15.0
- 7.93: -8.3

## CC[C@@H]([SiH3])Cl and Oc1ccccc1, Cl···H

- 2.16: -13.2
- 2.36: -24.7
- 2.56: -27.4
- 2.76: -25.9
- 2.96: -22.8
- 3.26: -17.7
- 3.56: -13.4
- 4.06: -8.3
- 4.56: -5.3
- 5.56: -2.4
- 6.56: -1.3
- 8.56: -0.4

## C and NN, C···N

- 3.21: -1.3
- 3.41: -5.0
- 3.61: -5.8
- 3.81: -5.3
- 4.01: -4.5
- 4.31: -3.2
- 4.61: -2.2
- 5.11: -1.2
- 5.61: -0.6
- 6.61: -0.2
- 7.61: -0.1
- 9.61: 0.0